## Reaction enthalpies from bond strengths (computed, isolated molecules, 298.15 K, bond dissociation enthalpies in kcal/mol, from a machine-learned potential, ±0.5 kcal/mol)

O=C(CB(O)O)OO + hydrogen fluoride, F → O=C(F)CB(O)O + hydrogen peroxide, OO
Broken: C-O in O=C(CB(O)O)OO 80.7, F-H in hydrogen fluoride, F 136.3
Formed: C-F in O=C(F)CB(O)O 122.2, O-H in hydrogen peroxide, OO 86.9
ΔH = 217.0 - 209.1 = 7.9 kcal/mol

C#CCC#CCCc1ccccc1 + hydrogen chloride, Cl → chloroacetylene, C#CCl + CC#CCCc1ccccc1
Broken: C-C in C#CCC#CCCc1ccccc1 111.2, Cl-H in hydrogen chloride, Cl 103.0
Formed: C-Cl in chloroacetylene, C#CCl 109.6, C-H in CC#CCCc1ccccc1 90.8
ΔH = 214.2 - 200.4 = 13.8 kcal/mol